## Conformers, computed (gas phase, atoms numbered as in the SMILES, hydrogens last, ±0.004 eV)

### CC(=O)OCCCC=O

conformer: shape | ΔE (eV)
1: C1-C2-O4-C5 177°; C2-O4-C5-C6 97°; O4-C5-C6-C7 -68°; C5-C6-C7-C8 -66°; C6-C7-C8-O9 -16° | 0.000
2: C1-C2-O4-C5 -180°; C2-O4-C5-C6 -82°; O4-C5-C6-C7 -58°; C5-C6-C7-C8 -70°; C6-C7-C8-O9 -4° | 0.006
3: C1-C2-O4-C5 -174°; C2-O4-C5-C6 82°; O4-C5-C6-C7 57°; C5-C6-C7-C8 -85°; C6-C7-C8-O9 -9° | 0.013
4: C1-C2-O4-C5 179°; C2-O4-C5-C6 -83°; O4-C5-C6-C7 176°; C5-C6-C7-C8 70°; C6-C7-C8-O9 0° | 0.027
5: C1-C2-O4-C5 179°; C2-O4-C5-C6 -83°; O4-C5-C6-C7 -179°; C5-C6-C7-C8 177°; C6-C7-C8-O9 -2° | 0.045

### CC(=O)OCCCCC(=O)O

1: C1-C2-O4-C5 178°; C2-O4-C5-C6 177°; O4-C5-C6-C7 -64°; C5-C6-C7-C8 -179°; C6-C7-C8-C9 70° | 0.000
2: C1-C2-O4-C5 -180°; C2-O4-C5-C6 -179°; O4-C5-C6-C7 64°; C5-C6-C7-C8 176°; C6-C7-C8-C9 70° | 0.016
3: C1-C2-O4-C5 180°; C2-O4-C5-C6 179°; O4-C5-C6-C7 -179°; C5-C6-C7-C8 -180°; C6-C7-C8-C9 71° | 0.016
4: C1-C2-O4-C5 180°; C2-O4-C5-C6 -179°; O4-C5-C6-C7 63°; C5-C6-C7-C8 178°; C6-C7-C8-C9 180° | 0.017
5: C1-C2-O4-C5 180°; C2-O4-C5-C6 179°; O4-C5-C6-C7 -56°; C5-C6-C7-C8 -57°; C6-C7-C8-C9 -66° | 0.019

### CC(=O)OCCCCCO

1: C1-C2-O4-C5 -178°; C2-O4-C5-C6 101°; O4-C5-C6-C7 -63°; C5-C6-C7-C8 -68°; C6-C7-C8-C9 165°; hydrogen bond O10-H···O3 2.10 Å | 0.000
2: C1-C2-O4-C5 178°; C2-O4-C5-C6 -104°; O4-C5-C6-C7 66°; C5-C6-C7-C8 68°; C6-C7-C8-C9 180° | 0.094
3: C1-C2-O4-C5 -180°; C2-O4-C5-C6 179°; O4-C5-C6-C7 -180°; C5-C6-C7-C8 -180°; C6-C7-C8-C9 -180° | 0.107
4: C1-C2-O4-C5 179°; C2-O4-C5-C6 -83°; O4-C5-C6-C7 -177°; C5-C6-C7-C8 -177°; C6-C7-C8-C9 -61° | 0.113
5: C1-C2-O4-C5 -180°; C2-O4-C5-C6 -180°; O4-C5-C6-C7 64°; C5-C6-C7-C8 178°; C6-C7-C8-C9 179° | 0.116